## Computed bond dissociation enthalpies (gas phase, 298.15 K, some bonds left out, from a machine-learned potential, ±2 kJ/mol)

### CCOC1CC1C=O

bond	radicals formed	bond dissociation enthalpy (kJ/mol)
C-H	CCOC1[CH]C1C=O + [H] (hydrogen atom)	461.9
C-H	CCOC1C[C]1C=O + [H] (hydrogen atom)	442.4
C-H	CCO[C]1CC1C=O + [H] (hydrogen atom)	432.3
C-H	[CH2]COC1CC1C=O + [H] (hydrogen atom)	429.4
C-H	C[CH]OC1CC1C=O + [H] (hydrogen atom)	401.9
C-O	CC[O] + O=CC1[CH]C1	400.7
C-C	CCOC1[CH]C1 + [CH]=O (formyl radical)	400.6
C-H	CCOC1CC1[C]=O + [H] (hydrogen atom)	374.8
C-C	[CH3] (methyl radical) + [CH2]OC1CC1C=O	373.5

### CCOC1CC1N

bond	radicals formed	bond dissociation enthalpy (kJ/mol)
C-H	CCOC1[CH]C1N + [H] (hydrogen atom)	459.2
C-H	CCO[C]1CC1N + [H] (hydrogen atom)	432.7
C-H	[CH2]COC1CC1N + [H] (hydrogen atom)	428.8
C-H	CCOC1C[C]1N + [H] (hydrogen atom)	416.9
C-N	CCOC1[CH]C1 + [NH2] (amino radical)	400.1
C-H	C[CH]OC1CC1N + [H] (hydrogen atom)	399.3
N-H	CCOC1CC1[NH] + [H] (hydrogen atom)	397.1
C-O	CC[O] + NC1[CH]C1	396.8
C-C	[CH3] (methyl radical) + [CH2]OC1CC1N	367.3

### CCOC1CC1OCC

bond	radicals formed	bond dissociation enthalpy (kJ/mol)
C-H	CCOC1[CH]C1OCC + [H] (hydrogen atom)	460.6
C-H	CCO[C]1CC1OCC + [H] (hydrogen atom)	432.3
C-H	[CH2]COC1CC1OCC + [H] (hydrogen atom)	429.6
C-H	C[CH]OC1CC1OCC + [H] (hydrogen atom)	400.4
C-O	CC[O] + CCOC1[CH]C1	394.9
C-C	[CH3] (methyl radical) + [CH2]OC1CC1OCC	368.4

### CCOC1CC2NCCC21O

bond	radicals formed	bond dissociation enthalpy (kJ/mol)
C-H	[CH2]COC1CC2NCCC21O + [H] (hydrogen atom)	428.9
C-O	CCOC1CC2NCC[C]21 + [OH] (hydroxyl radical)	427.4
C-H	CCOC1[CH]C2NCCC21O + [H] (hydrogen atom)	422.0
C-H	CCOC1C[C]2NCCC21O + [H] (hydrogen atom)	412.6
C-H	CCOC1CC2NC[CH]C21O + [H] (hydrogen atom)	412.1
C-H	CCO[C]1CC2NCCC12O + [H] (hydrogen atom)	403.0
C-H	C[CH]OC1CC2NCCC21O + [H] (hydrogen atom)	399.2
N-H	CCOC1CC2[N]CCC21O + [H] (hydrogen atom)	390.9
C-H	CCOC1CC2N[CH]CC21O + [H] (hydrogen atom)	383.3
C-O	CC[O] + OC12[CH]CC1NCC2	369.7
C-C	[CH3] (methyl radical) + [CH2]OC1CC2NCCC21O	368.0
C-O	[CH2]C (ethyl radical) + [O]C1CC2NCCC12O	347.0

### CCOC1CCC(CO)C1

bond	radicals formed	bond dissociation enthalpy (kJ/mol)
O-H	CCOC1CCC(C[O])C1 + [H] (hydrogen atom)	447.3
C-H	[CH2]COC1CCC(CO)C1 + [H] (hydrogen atom)	430.4
C-H	CCOC1[CH]C(CO)CC1 + [H] (hydrogen atom)	418.6
C-H	CCOC1C[CH]C(CO)C1 + [H] (hydrogen atom)	408.2
C-H	CCOC1CC[C](CO)C1 + [H] (hydrogen atom)	407.7
C-H	CCOC1[CH]CC(CO)C1 + [H] (hydrogen atom)	407.5
C-H	CCO[C]1CCC(CO)C1 + [H] (hydrogen atom)	405.8
C-O	[CH2]C1CCC(OCC)C1 + [OH] (hydroxyl radical)	404.4
C-H	C[CH]OC1CCC(CO)C1 + [H] (hydrogen atom)	398.8
C-H	CCOC1CCC([CH]O)C1 + [H] (hydrogen atom)	390.3
C-C	[CH3] (methyl radical) + [CH2]OC1CCC(CO)C1	366.5
C-O	CC[O] + OCC1C[CH]CC1	364.3
C-O	[CH2]C (ethyl radical) + [O]C1CCC(CO)C1	361.8
C-C	CCOC1C[CH]CC1 + [CH2]O	360.9

### CCOC1CCC(Cc2noc(Br)c2N(C)C)C1

bond	radicals formed	bond dissociation enthalpy (kJ/mol)
C-C	[CH2]C1CCC(OCC)C1 + CN(C)c1[c]noc1Br	464.6
C-H	[CH2]COC1CCC(Cc2noc(Br)c2N(C)C)C1 + [H] (hydrogen atom)	426.1
C-N	CCOC1CCC(Cc2[c]c(Br)on2)C1 + C[N]C	423.0
C-H	CCOC1[CH]CC(Cc2noc(Br)c2N(C)C)C1 + [H] (hydrogen atom)	415.0
C-H	CCOC1[CH]C(Cc2noc(Br)c2N(C)C)CC1 + [H] (hydrogen atom)	408.0
C-H	CCOC1C[CH]C(Cc2noc(Br)c2N(C)C)C1 + [H] (hydrogen atom)	407.9
C-H	CCO[C]1CCC(Cc2noc(Br)c2N(C)C)C1 + [H] (hydrogen atom)	402.9
C-H	C[CH]OC1CCC(Cc2noc(Br)c2N(C)C)C1 + [H] (hydrogen atom)	398.8
C-H	CCOC1CC[C](Cc2noc(Br)c2N(C)C)C1 + [H] (hydrogen atom)	394.2
C-H	[CH2]N(C)c1c(CC2CCC(OCC)C2)noc1Br + [H] (hydrogen atom)	390.7
C-H	CCOC1CCC([CH]c2noc(Br)c2N(C)C)C1 + [H] (hydrogen atom)	387.3
C-C	[CH3] (methyl radical) + [CH2]OC1CCC(Cc2noc(Br)c2N(C)C)C1	368.1
C-O	[CH2]C (ethyl radical) + CN(C)c1c(CC2CCC([O])C2)noc1Br	362.9
C-O	CC[O] + CN(C)c1c(CC2C[CH]CC2)noc1Br	360.6
C-Br	CCOC1CCC(Cc2no[c]c2N(C)C)C1 + [Br] (bromine atom)	353.2
C-C	CCOC1C[CH]CC1 + [CH2]c1noc(Br)c1N(C)C	337.6
C-N	CCOC1CCC(Cc2noc(Br)c2[N]C)C1 + [CH3] (methyl radical)	292.6